**Computed bond lengths and angles (gas phase, atoms numbered as in the SMILES, hydrogens last)**

COc1ccc(/C=C(\CF)C2CC2)cc1

bond: length (Å)
- C1-O2: 1.414
- O2-C3: 1.359
- C3:C4: 1.397
- C4:C5: 1.381
- C5:C6: 1.403
- C6-C7: 1.468
- C7=C8: 1.344
- C8-C9: 1.496
- C9-F10: 1.402
- C8-C11: 1.486
- C11-C12: 1.499
- C12-C13: 1.504
- C6:C14: 1.394
- C14:C15: 1.395
- C15:C3: 1.391
- C13-C11: 1.510

angle: value (degrees)
- C1-O2-C3: 116.9
- O2-C3-C4: 115.8
- O2-C3-C15: 124.6
- C4-C3-C15: 119.7
- C3-C4-C5: 119.9
- C4-C5-C6: 121.5
- C5-C6-C7: 118.8
- C5-C6-C14: 117.8
- C7-C6-C14: 123.5
- C6-C7-C8: 127.9
- C7-C8-C9: 122.7
- C7-C8-C11: 122.2
- C9-C8-C11: 115.1
- C8-C9-F10: 110.6

COc1ccc(/C=C(/N)C2CC2)cc1

bond: length (Å)
- C1-O2: 1.413
- O2-C3: 1.362
- C3:C4: 1.391
- C4:C5: 1.393
- C5:C6: 1.395
- C6-C7: 1.467
- C7=C8: 1.348
- C8-N9: 1.404
- C8-C10: 1.482
- C10-C11: 1.508
- C11-C12: 1.498
- C6:C13: 1.404
- C13:C14: 1.384
- C14:C3: 1.395
- C12-C10: 1.511

angle: value (degrees)
- C1-O2-C3: 116.7
- O2-C3-C4: 124.6
- O2-C3-C14: 115.9
- C4-C3-C14: 119.5
- C3-C4-C5: 119.5
- C4-C5-C6: 122.1
- C5-C6-C7: 119.6
- C5-C6-C13: 117.2
- C7-C6-C13: 123.1
- C6-C7-C8: 127.0
- C7-C8-N9: 121.2
- C7-C8-C10: 123.5
- N9-C8-C10: 115.2
- C8-C10-C11: 122.2

CP(C)/C(=C\C(F)(F)F)C1CC1

bond: length (Å)
- C1-P2: 1.841
- P2-C3: 1.837
- P2-C4: 1.849
- C4=C5: 1.339
- C5-C6: 1.498
- C6-F7: 1.342
- C6-F8: 1.341
- C6-F9: 1.338
- C4-C10: 1.487
- C10-C11: 1.508
- C11-C12: 1.502
- C12-C10: 1.501

angle: value (degrees)
- C1-P2-C3: 99.0
- C1-P2-C4: 97.8
- C3-P2-C4: 101.2
- P2-C4-C5: 121.1
- P2-C4-C10: 118.5
- C5-C4-C10: 120.3
- C4-C5-C6: 125.5
- C5-C6-F7: 113.1
- C5-C6-F8: 109.8
- C5-C6-F9: 113.0
- F7-C6-F8: 106.7
- F7-C6-F9: 106.9
- F8-C6-F9: 106.9
- C4-C10-C11: 119.3